Vibrations of CCc1ccccc1[Si](C)(C)C, C11H18Si, calculated (gas phase, harmonic)

Vibrational wavenumbers, cm⁻¹: 47, 84, 102, 131, 136, 158, 171, 195, 204, 210, 219, 236, 242, 266, 324, 358, 425, 462, 523, 574, 631, 681, 684, 698, 698, 740, 768, 772, 779, 796, 803, 861, 863, 872, 892, 970, 984, 1002, 1046, 1072, 1090, 1112, 1153, 1178, 1226, 1269, 1284, 1289, 1292, 1296, 1336, 1357, 1411, 1458, 1461, 1463, 1468, 1470, 1472, 1480, 1501, 1503, 1509, 1519, 1610, 1638, 3027, 3028, 3028, 3038, 3047, 3098, 3105, 3107, 3109, 3114, 3116, 3119, 3122, 3126, 3161, 3176, 3188, 3202
Zero-point energy: 162.2 kcal/mol
Entropy at 298.15 K (vibrations below 60 cm^-1 counted as 60): 496.1 J/(mol K)
Rotational constants (GHz): 1.037, 0.682, 0.491